Reaction thermochemistry (computed, gas phase, 298.15 K, machine-learned potential, ±0.04 eV)

reaction                                                                                                       type                                             ΔH (eV)  Gibbs energy of reaction (eV)
NC(=O)c1ccc2c(C(F)(F)F)c[nH]c2c1 + ClCl ⇌ NC(=O)c1ccc2c(C(F)(F)F)c[nH]c2c1Cl + Cl                              chlorination of the aromatic ring                -1.143   -1.125
NC(=O)c1ccc2c(C(F)(F)F)c[nH]c2c1 + O ⇌ N + O=C(O)c1ccc2c(C(F)(F)F)c[nH]c2c1                                    hydrolysis of the C(=O)-N bond                   0.001    0.008
NC(=O)c1ccc2c(C(F)(F)F)c[nH]c2c1 + ClCl ⇌ NC(=O)c1cc2[nH]cc(C(F)(F)F)c2cc1Cl + Cl                              chlorination of the aromatic ring                -1.124   -1.092
NC(=O)c1ccc2c(C(F)(F)F)c[nH]c2c1 + O[N+](=O)[O-] ⇌ NC(=O)c1cc2[nH]cc(C(F)(F)F)c2cc1[N+](=O)[O-] + O            nitration of the aromatic ring with nitric acid  -1.023   -0.948
NC(=O)c1ccc2c(C(F)(F)F)c[nH]c2c1 + C ⇌ Cc1ccc2c(C(F)(F)F)c[nH]c2c1 + NC=O                                      exchange of groups with methane                  0.391    0.255
NC(=O)c1ccc2c(C(F)(F)F)c[nH]c2c1 + C ⇌ Cc1c[nH]c2cc(C(N)=O)ccc12 + FC(F)F                                      exchange of groups with methane                  0.266    0.177
NC(=O)c1ccc2c(C(F)(F)F)c[nH]c2c1 + O[N+](=O)[O-] ⇌ NC(=O)c1ccc2c(C(F)(F)F)c[nH]c2c1[N+](=O)[O-] + O            nitration of the aromatic ring with nitric acid  -1.116   -1.038
NC(=O)c1ccc2c(C(N)=O)c[nH]c2c1 + O[N+](=O)[O-] ⇌ NC(=O)c1ccc2c(C(N)=O)c([N+](=O)[O-])[nH]c2c1 + O              nitration of the aromatic ring with nitric acid  -1.160   -1.085
NC(=O)c1ccc2c(C(N)=O)c[nH]c2c1 + O ⇌ N + NC(=O)c1ccc2c(C(=O)O)c[nH]c2c1                                        hydrolysis of the C(=O)-N bond                   -0.055   -0.054
NC(=O)c1ccc2c(C(N)=O)c[nH]c2c1 + O ⇌ N + NC(=O)c1c[nH]c2cc(C(=O)O)ccc12                                        hydrolysis of the C(=O)-N bond                   -0.008   -0.003
NC(=O)c1ccc2c(C(N)=O)c[nH]c2c1 + ClCl ⇌ NC(=O)c1ccc2c(C(N)=O)c(Cl)[nH]c2c1 + Cl                                chlorination of the aromatic ring                -1.196   -1.219
NC(=O)c1ccc2c(C(N)=O)c[nH]c2c1 + ClCl ⇌ NC(=O)c1cc(Cl)c2c(C(N)=O)c[nH]c2c1 + Cl                                chlorination of the aromatic ring                -1.145   -1.118
NC(=O)c1ccc2c(C(N)=O)c[nH]c2c1 + O[N+](=O)[O-] ⇌ NC(=O)c1cc2[nH]cc(C(N)=O)c2cc1[N+](=O)[O-] + O                nitration of the aromatic ring with nitric acid  -1.061   -0.999
NC(=O)c1ccc2c(C(N)=O)c[nH]c2c1 + C ⇌ Cc1ccc2c(C(N)=O)c[nH]c2c1 + NC=O                                          exchange of groups with methane                  0.394    0.253
NC(=O)c1ccc2c(C(N)=O)c[nH]c2c1 + C ⇌ Cc1c[nH]c2cc(C(N)=O)ccc12 + NC=O                                          exchange of groups with methane                  0.405    0.275
NC(=O)c1ccc2c(CO)c[nH]c2c1 + O[N+](=O)[O-] ⇌ NC(=O)c1ccc2c(CO)c[nH]c2c1[N+](=O)[O-] + O                        nitration of the aromatic ring with nitric acid  -1.161   -1.082
NC(=O)c1ccc2c(CO)c[nH]c2c1 + C ⇌ CO + Cc1c[nH]c2cc(C(N)=O)ccc12                                                exchange of groups with methane                  0.223    0.135
NC(=O)c1ccc2c(CO)c[nH]c2c1 + O[N+](=O)[O-] ⇌ NC(=O)c1cc2[nH]cc(CO)c2cc1[N+](=O)[O-] + O                        nitration of the aromatic ring with nitric acid  -1.080   -1.009
NC(=O)c1ccc2c(CO)c[nH]c2c1 + O ⇌ N + O=C(O)c1ccc2c(CO)c[nH]c2c1                                                hydrolysis of the C(=O)-N bond                   -0.004   0.001
NC(=O)c1ccc2c(CO)c[nH]c2c1 ⇌ NC(=O)c1ccc2c(C=O)c[nH]c2c1 + [H][H]                                              loss of hydrogen from the alcohol                0.535    0.183
NC(=O)c1ccc2c(CO)c[nH]c2c1 + ClCl ⇌ NC(=O)c1ccc2c(CO)c[nH]c2c1Cl + Cl                                          chlorination of the aromatic ring                -1.164   -1.145
NC(=O)c1ccc2c(CO)c[nH]c2c1 + ClCl ⇌ NC(=O)c1ccc2c(C(O)Cl)c[nH]c2c1 + Cl                                        chlorination of a saturated carbon               -1.446   -1.396
NC(=O)c1ccc2c(CO)c[nH]c2c1 + C ⇌ Cc1ccc2c(CO)c[nH]c2c1 + NC=O                                                  exchange of groups with methane                  0.415    0.280
NC(=O)c1ccc2c(Cl)c[nH]c2c1 + ClCl ⇌ NC(=O)c1cc2[nH]cc(Cl)c2cc1Cl + Cl                                          chlorination of the aromatic ring                -1.132   -1.107
NC(=O)c1ccc2c(Cl)c[nH]c2c1 + O[N+](=O)[O-] ⇌ NC(=O)c1ccc2c(Cl)c[nH]c2c1[N+](=O)[O-] + O                        nitration of the aromatic ring with nitric acid  -1.135   -1.057
NC(=O)c1ccc2c(Cl)c[nH]c2c1 + ClCl ⇌ NC(=O)c1cc(Cl)c2c(Cl)c[nH]c2c1 + Cl                                        chlorination of the aromatic ring                -1.174   -1.149
NC(=O)c1ccc2c(Cl)c[nH]c2c1 + O[N+](=O)[O-] ⇌ NC(=O)c1ccc2c(Cl)c([N+](=O)[O-])[nH]c2c1 + O                      nitration of the aromatic ring with nitric acid  -1.117   -1.052
NC(=O)c1ccc2c(Cl)c[nH]c2c1 + C ⇌ Cc1ccc2c(Cl)c[nH]c2c1 + NC=O                                                  exchange of groups with methane                  0.401    0.264
NC(=O)c1ccc2c(Cl)c[nH]c2c1 + O ⇌ N + O=C(O)c1ccc2c(Cl)c[nH]c2c1                                                hydrolysis of the C(=O)-N bond                   -0.005   0.001
NC(=O)c1ccc2c(O)c[nH]c2c1 + C ⇌ Cc1ccc2c(O)c[nH]c2c1 + NC=O                                                    exchange of groups with methane                  0.409    0.270
NC(=O)c1ccc2c(O)c[nH]c2c1 + O ⇌ N + O=C(O)c1ccc2c(O)c[nH]c2c1                                                  hydrolysis of the C(=O)-N bond                   -0.014   -0.009
NC(=O)c1ccc2c(O)c[nH]c2c1 + O[N+](=O)[O-] ⇌ NC(=O)c1ccc2c(O)c([N+](=O)[O-])[nH]c2c1 + O                        nitration of the aromatic ring with nitric acid  -1.541   -1.418
NC(=O)c1ccc2c(O)c[nH]c2c1 + O[N+](=O)[O-] ⇌ NC(=O)c1ccc2c(O)c[nH]c2c1[N+](=O)[O-] + O                          nitration of the aromatic ring with nitric acid  -1.167   -1.055
NC(=O)c1ccc2c(O)c[nH]c2c1 + ClCl ⇌ NC(=O)c1ccc2c(O)c(Cl)[nH]c2c1 + Cl                                          chlorination of the aromatic ring                -1.225   -1.198
NC(=O)c1ccc2c(O)c[nH]c2c1 + ClCl ⇌ NC(=O)c1ccc2c(O)c[nH]c2c1Cl + Cl                                            chlorination of the aromatic ring                -1.176   -1.149
NC(=O)c1ccc2c([N+](=O)[O-])c[nH]c2c1 + O[N+](=O)[O-] ⇌ NC(=O)c1ccc2c([N+](=O)[O-])c[nH]c2c1[N+](=O)[O-] + O    nitration of the aromatic ring with nitric acid  -1.091   -1.015
NC(=O)c1ccc2c([N+](=O)[O-])c[nH]c2c1 + C ⇌ Cc1ccc2c([N+](=O)[O-])c[nH]c2c1 + NC=O                              exchange of groups with methane                  0.378    0.242
NC(=O)c1ccc2c([N+](=O)[O-])c[nH]c2c1 + O[N+](=O)[O-] ⇌ NC(=O)c1ccc2c([N+](=O)[O-])c([N+](=O)[O-])[nH]c2c1 + O  nitration of the aromatic ring with nitric acid  -0.742   -0.683
NC(=O)c1ccc2c([N+](=O)[O-])c[nH]c2c1 + O ⇌ N + O=C(O)c1ccc2c([N+](=O)[O-])c[nH]c2c1                            hydrolysis of the C(=O)-N bond                   0.008    0.014
NC(=O)c1ccc2c([N+](=O)[O-])c[nH]c2c1 + ClCl ⇌ NC(=O)c1cc2[nH]cc([N+](=O)[O-])c2cc1Cl + Cl                      chlorination of the aromatic ring                -1.119   -1.090
NC(=O)c1ccc2c([N+](=O)[O-])c[nH]c2c1 + 3 [H][H] ⇌ NC(=O)c1ccc2c(N)c[nH]c2c1 + 2 O                              reduction of the nitro group with hydrogen       -4.544   -4.434
NC(=O)c1ccc2c([N+](=O)[O-])c[nH]c2c1 + ClCl ⇌ NC(=O)c1ccc2c([N+](=O)[O-])c(Cl)[nH]c2c1 + Cl                    chlorination of the aromatic ring                -1.037   -1.016
NCc1c[nH]c2cc(C(=O)O)ccc12 + O[N+](=O)[O-] ⇌ NCc1c[nH]c2cc(C(=O)O)cc([N+](=O)[O-])c12 + O                      nitration of the aromatic ring with nitric acid  -1.226   -1.131
NCc1c[nH]c2cc(C(=O)O)ccc12 + O[N+](=O)[O-] ⇌ NCc1c([N+](=O)[O-])[nH]c2cc(C(=O)O)ccc12 + O                      nitration of the aromatic ring with nitric acid  -1.284   -1.197
NCc1c[nH]c2cc(C(=O)O)ccc12 + ClCl ⇌ NCc1c(Cl)[nH]c2cc(C(=O)O)ccc12 + Cl                                        chlorination of the aromatic ring                -1.223   -1.204
NCc1c[nH]c2cc(C(=O)O)ccc12 ⇌ NCc1c[nH]c2ccccc12 + O=C=O                                                        loss of carbon dioxide                           -0.119   -0.584
NCc1c[nH]c2cc(C(=O)O)ccc12 + ClCl ⇌ NCc1c[nH]c2c(Cl)c(C(=O)O)ccc12 + Cl                                        chlorination of the aromatic ring                -1.109   -1.076
NCc1c[nH]c2cc(C(=O)O)ccc12 + CN ⇌ CNC(=O)c1ccc2c(CN)c[nH]c2c1 + O                                              condensation of the acid with methylamine        -0.235   -0.206
NCc1c[nH]c2cc(C(=O)O)ccc12 + C ⇌ Cc1ccc2c(CN)c[nH]c2c1 + O=CO                                                  exchange of groups with methane                  0.497    0.377
NCc1c[nH]c2cc(C(=O)O)ccc12 + C ⇌ CN + Cc1c[nH]c2cc(C(=O)O)ccc12                                                exchange of groups with methane                  0.167    0.079
NCc1c[nH]c2cc(C(F)(F)F)ccc12 + C ⇌ CN + Cc1c[nH]c2cc(C(F)(F)F)ccc12                                            exchange of groups with methane                  0.160    0.073
NCc1c[nH]c2cc(C(F)(F)F)ccc12 + C ⇌ Cc1ccc2c(CN)c[nH]c2c1 + FC(F)F                                              exchange of groups with methane                  0.284    0.176
NCc1c[nH]c2cc(C(F)(F)F)ccc12 + ClCl ⇌ NCc1c[nH]c2cc(C(F)(F)F)cc(Cl)c12 + Cl                                    chlorination of the aromatic ring                -1.274   -1.224
NCc1c[nH]c2cc(C(F)(F)F)ccc12 + O[N+](=O)[O-] ⇌ NCc1c[nH]c2c([N+](=O)[O-])c(C(F)(F)F)ccc12 + O                  nitration of the aromatic ring with nitric acid  -1.080   -0.978
NCc1c[nH]c2cc(C(F)(F)F)ccc12 + ClCl ⇌ NC(Cl)c1c[nH]c2cc(C(F)(F)F)ccc12 + Cl                                    chlorination of a saturated carbon               -1.528   -1.477
NCc1c[nH]c2cc(C(F)(F)F)ccc12 + O[N+](=O)[O-] ⇌ NCc1c([N+](=O)[O-])[nH]c2cc(C(F)(F)F)ccc12 + O                  nitration of the aromatic ring with nitric acid  -1.283   -1.193
NCc1c[nH]c2cc(C(F)(F)F)ccc12 + ClCl ⇌ NCc1c[nH]c2c(Cl)c(C(F)(F)F)ccc12 + Cl                                    chlorination of the aromatic ring                -1.194   -1.157